# Conformers, computed (gas phase, atoms numbered as in the SMILES, hydrogens last, machine-learned potential, ±0.4 kJ/mol)

## C[Si](C)(CCC[C@@H](C=O)[C@H]1CC[C@@H]2CCN[C@@H]2C1)c1c[nH]cn1

conformer  shape                                                                                                                                                 energy above the lowest (kJ/mol)
1          C1-Si2-C4-C5 56°; Si2-C4-C5-C6 174°; C4-C5-C6-C7 -178°; C5-C6-C7-C8 -68°; C6-C7-C8-O9 -99°; C7 on C10 axial; C14 on C13 axial; N16 on C17 equatorial  0.0
2          C1-Si2-C4-C5 -60°; Si2-C4-C5-C6 -151°; C4-C5-C6-C7 71°; C5-C6-C7-C8 71°; C6-C7-C8-O9 14°                                                              1.3
3          C1-Si2-C4-C5 70°; Si2-C4-C5-C6 -75°; C4-C5-C6-C7 171°; C5-C6-C7-C8 58°; C6-C7-C8-O9 -121°; C7 on C10 axial; C14 on C13 axial; N16 on C17 equatorial   2.4
4          C1-Si2-C4-C5 -60°; Si2-C4-C5-C6 179°; C4-C5-C6-C7 65°; C5-C6-C7-C8 68°; C6-C7-C8-O9 19°                                                               6.5
5          C1-Si2-C4-C5 58°; Si2-C4-C5-C6 -178°; C4-C5-C6-C7 -59°; C5-C6-C7-C8 86°; C6-C7-C8-O9 31°                                                              6.8

## CC(C)(C)COC(=S)CCCO

conformer  shape                                                                                       energy above the lowest (kJ/mol)
1          C1-C2-C5-O6 -176°; C2-C5-O6-C7 -175°; C5-O6-C7-S8 1°; O6-C7-C9-C10 -87°; C7-C9-C10-C11 57°  0.0
2          C1-C2-C5-O6 62°; C2-C5-O6-C7 -173°; C5-O6-C7-S8 -2°; O6-C7-C9-C10 -100°; C7-C9-C10-C11 61°  4.0
3          C1-C2-C5-O6 60°; C2-C5-O6-C7 179°; C5-O6-C7-S8 0°; O6-C7-C9-C10 76°; C7-C9-C10-C11 -178°    6.0
4          C1-C2-C5-O6 60°; C2-C5-O6-C7 180°; C5-O6-C7-S8 0°; O6-C7-C9-C10 77°; C7-C9-C10-C11 -174°    6.9
5          C1-C2-C5-O6 -60°; C2-C5-O6-C7 177°; C5-O6-C7-S8 4°; O6-C7-C9-C10 46°; C7-C9-C10-C11 65°     7.9